Effects of one substituent, calculated (gas phase, 298.15 K, ±2 kJ/mol):

Bond dissociation enthalpy

substituent	molecule	product	bond dissociation enthalpy (kJ/mol)
H	CCC(Br)C(C)(C)C	CC[CH]C(C)(C)C + [Br]	297.9
hydroxy	CC(C)(C)C(Br)CCO	CC(C)(C)[CH]CCO + [Br]	297.9
fluoro	CC(C)(C)C(Br)CCF	CC(C)(C)[CH]CCF + [Br]	298.2
4-chlorophenyl	CC(C)(C)C(Br)CCc1ccc(Cl)cc1	CC(C)(C)[CH]CCc1ccc(Cl)cc1 + [Br]	298.4
2-hydroxyethyl	CC(C)(C)C(Br)CCCCO	CC(C)(C)[CH]CCCCO + [Br]	298.7
methoxymethyl	COCCCC(Br)C(C)(C)C	COCCC[CH]C(C)(C)C + [Br]	299.6

substituent	molecule	product	bond dissociation enthalpy (kJ/mol)
vinyl	C=CCNC(=O)COO	[CH2]C=C + [NH]C(=O)COO	344.8
cyano	N#CCNC(=O)COO	[CH2]C#N + [NH]C(=O)COO	362.1
dimethylamino	CN(C)CNC(=O)COO	[CH2]N(C)C + [NH]C(=O)COO	384.8
methoxycarbonyl	COC(=O)CNC(=O)COO	[CH2]C(=O)OC + [NH]C(=O)COO	391.5
H	CNC(=O)COO	[CH3] + [NH]C(=O)COO	402.4
benzyl	O=C(COO)NCCc1ccccc1	[NH]C(=O)COO + [CH2]Cc1ccccc1	415.2
aminomethyl	NCCNC(=O)COO	[CH2]CN + [NH]C(=O)COO	416.1
hydroxymethyl	O=C(COO)NCCO	[NH]C(=O)COO + [CH2]CO	417.2

Deprotonation enthalpy

substituent	molecule	product	deprotonation enthalpy (kJ/mol)
methylsulfonyl	CSC1CC(=O)N(S(C)(=O)=O)C1	CSC1[CH-]C(=O)N(S(C)(=O)=O)C1	1448.7
formyl	CSC1CC(=O)N(C=O)C1	CSC1[CH-]C(=O)N(C=O)C1	1460.3
acetamido	CSC1CC(=O)N(NC(C)=O)C1	CSC1[CH-]C(=O)N(NC(C)=O)C1	1471.9
chloro	CSC1CC(=O)N(Cl)C1	CSC1[CH-]C(=O)N(Cl)C1	1476.5
bromo	CSC1CC(=O)N(Br)C1	CSC1[CH-]C(=O)N(Br)C1	1476.6
ethynyl	C#CN1CC(SC)CC1=O	C#CN1CC(SC)[CH-]C1=O	1482.5
phenyl	CSC1CC(=O)N(c2ccccc2)C1	CSC1[CH-]C(=O)N(c2ccccc2)C1	1488.7
amino	CSC1CC(=O)N(N)C1	CSC1[CH-]C(=O)N(N)C1	1507.8
benzyl	CSC1CC(=O)N(Cc2ccccc2)C1	CSC1[CH-]C(=O)N(Cc2ccccc2)C1	1513.1
cyclopropyl	CSC1CC(=O)N(C2CC2)C1	CSC1[CH-]C(=O)N(C2CC2)C1	1517.1
H	CSC1CNC(=O)C1	CSC1[CH-]C(=O)NC1	1522.6
methyl	CSC1CC(=O)N(C)C1	CSC1[CH-]C(=O)N(C)C1	1532.6